# Enthalpies of isomers, calculated (isolated molecules, 298.15 K)

## C8H17N3O (±0.01 eV)

isomer	ΔH relative to the lowest isomer listed (eV)
NC(=O)N[C@@H]1CCC[C@@H](N)CC1	0.000
NC(=O)N[C@@H]1CCC[C@H](N)CC1	0.011

## C7H12ClO2P (±0.02 eV)

isomer	ΔH relative to the lowest isomer listed (eV)
CP(C)C(=O)/C=C/[C@@H](O)CCl	0.581
CP(C)C(=O)CCC(=O)CCl	0.000

## C7H13NO3 (±0.009 eV)

isomer	ΔH relative to the lowest isomer listed (eV)
CC(=O)O[C@@H](CCN)[C@@H]1CO1	0.013
CC(=O)O[C@@H](CCN)[C@H]1CO1	0.000

## C8H16N2 (±0.009 eV)

isomer	ΔH relative to the lowest isomer listed (eV)
CN(C)C/N=C\CC1CC1	0.151
CN(C)C/N=C/CC1CC1	0.000

## C6H10O3 (±0.008 eV)

isomer	ΔH relative to the lowest isomer listed (eV)
COC(=O)/C=C\CCO	0.003
COC(=O)/C=C/CCO	0.000

## C3H7NOS (±0.007 eV)

isomer	ΔH relative to the lowest isomer listed (eV)
N/C=C(\O)CS	0.000
N/C=C(/O)CS	0.197

## C6H11NO2S (±0.009 eV)

isomer	ΔH relative to the lowest isomer listed (eV)
CN(C)[C@@H]1C(=O)OC[C@@H]1S	0.041
CN(C)[C@@H]1C(=O)OC[C@H]1S	0.000

## C13H15ClOS (±0.011 eV)

isomer	ΔH relative to the lowest isomer listed (eV)
C=C[C@@H](CCl)S/C=C\c1ccc(OC)cc1	0.023
C=C[C@@H](CCl)S/C=C/c1ccc(OC)cc1	0.000